Reaction thermochemistry, calculated (isolated molecules, 298.15 K, ±0.8 kcal/mol):

reaction: type; ΔH (kcal/mol); ΔG (kcal/mol)
c1ccc(Cc2cnc(C3CC3)nc2)cc1 + ClCl = Clc1ccc(Cc2cnc(C3CC3)nc2)cc1 + Cl: chlorination of the aromatic ring; -29.2; -28.5
C=CCOC=CC#N + C = C#N + C=CCOC=CC: exchange of groups with methane; 11.4; 11.1
CC(C)(C)c1cscc1C#N + O[N+](=O)[O-] = CC(C)(C)c1csc([N+](=O)[O-])c1C#N + O: nitration of the aromatic ring with nitric acid; -21.3; -19.9